Calculated positions (pm) and forces (nN, ±0.014), distorted molecules. Atoms in the order of the SMILES, hydrogens last

Cc1ccc([C@@H]2O[C@H]2[Si](C)(C)C)cc1:

Energy above the relaxed shape: 128 zJ

32
positions, forces
C 45.1 -24.3 -547.5 -0.003 0.005 -0.022
C 47.5 -33.7 -397.6 -0.039 -0.034 0.037
C 154.2 16.1 -323.6 -0.002 0.003 0.050
C 155.7 6.4 -184.6 0.004 -0.002 -0.016
C 49.7 -52.7 -116.8 0.016 0.004 -0.059
C 51.0 -59.7 31.3 0.016 -0.023 -0.017
O -31.6 -158.4 91.7 -0.009 0.015 0.025
C -66.3 -18.3 111.2 0.200 -0.048 0.031
Si -51.8 42.6 288.1 -2.297 -0.021 -0.154
C -69.7 228.4 288.5 0.266 -0.021 0.083
C 98.8 -20.1 363.0 6.628 5.334 -4.479
C -188.2 -36.6 387.6 -0.625 0.264 -0.320
C -57.4 -103.7 -190.3 0.030 -0.002 0.006
C -58.0 -94.3 -328.6 -0.007 0.005 -0.032
H -41.9 32.0 -581.5 0.010 -0.010 -0.003
H 40.0 -123.3 -592.8 0.002 0.021 0.008
H 134.3 25.6 -585.0 -0.007 -0.011 0.002
H 237.5 62.5 -374.8 0.010 0.006 -0.003
H 240.3 44.8 -129.0 -0.005 0.005 -0.001
H 149.2 -50.2 76.8 -0.013 0.011 -0.014
H -152.4 10.9 51.1 0.021 0.035 0.052
H -166.3 258.9 247.8 0.017 -0.096 -0.004
H -62.8 267.8 390.0 0.000 0.009 -0.007
H 8.2 275.8 228.8 -0.002 0.030 0.002
H 121.3 8.8 461.0 -0.156 -0.058 2.697
H 195.8 46.6 305.9 -4.122 -2.466 2.038
H 131.6 -115.4 336.0 0.090 -2.899 0.003
H -184.4 -4.7 491.8 0.045 0.024 0.018
H -179.4 -145.2 385.1 0.047 0.001 -0.038
H -286.5 -9.9 348.2 -0.112 -0.091 0.117
H -138.5 -152.5 -138.0 -0.007 0.002 -0.004
H -141.3 -135.1 -384.4 0.006 0.011 0.000

C=CCC/N=C\C1CCC1:

Energy above the relaxed shape: 1801 zJ

25
positions, forces
C -258.8 -241.9 207.0 -7.407 6.547 -5.017
C -191.1 -126.9 229.7 -5.190 -29.323 3.053
C -206.5 -18.1 184.2 -11.674 34.276 -13.996
C -104.6 60.8 73.3 2.148 -21.125 5.020
N 21.2 38.2 142.8 -0.104 4.189 2.136
C 134.0 36.0 84.5 -13.996 -4.124 -11.163
C 122.3 -5.0 -64.2 12.626 16.803 -0.797
C 71.4 122.6 -165.2 24.560 -4.436 6.076
C 195.3 86.5 -267.9 -9.585 -7.510 0.071
C 264.0 17.5 -162.1 1.785 0.769 8.916
H -363.8 -229.8 141.1 4.278 -0.398 2.960
H -240.5 -338.8 226.5 1.907 -4.567 2.032
H -106.0 -146.3 260.8 12.944 -2.579 6.142
H -213.4 47.1 271.9 1.075 1.686 -0.244
H -324.8 9.8 143.2 4.559 -1.948 0.985
H -119.7 147.5 48.8 -3.088 15.722 -1.836
H -107.5 12.6 -28.6 -0.553 -0.701 1.773
H 207.5 34.8 141.6 11.491 -0.404 6.956
H 68.5 -71.1 -101.4 -7.491 -11.030 -3.265
H -8.0 135.0 -198.5 -21.246 1.497 -8.345
H 107.2 217.9 -139.4 0.502 2.002 2.498
H 158.8 6.7 -349.8 0.803 2.221 2.838
H 239.2 153.8 -324.2 3.443 6.069 -3.497
H 325.7 106.9 -81.8 -2.058 -4.615 -4.210
H 322.0 -72.3 -189.2 0.271 0.976 0.917

OC[C@@H]1N[C@@H]1OC(F)(F)F:

Energy above the relaxed shape: 148 zJ

16
positions, forces
O -265.3 12.0 -141.1 0.010 1.349 -1.913
C -146.4 76.4 -105.2 -0.831 1.215 3.942
C -25.9 -9.7 -117.8 -7.038 0.129 -4.521
N -15.0 -124.7 -22.5 -5.004 2.053 1.610
C 72.3 -19.0 -28.2 12.680 -0.772 8.371
O 69.2 64.4 88.9 1.379 0.159 1.204
C 148.8 29.5 196.8 -0.390 -1.054 -1.826
F 281.9 29.8 167.8 -1.764 -0.104 -0.057
F 127.7 116.5 291.6 -0.077 0.611 0.219
F 120.1 -92.8 246.2 0.377 0.971 -0.897
H -267.8 -66.9 -91.6 -0.321 -2.235 1.376
H -140.3 165.5 -166.0 0.398 0.213 -0.254
H -152.8 107.2 3.5 0.100 -0.054 -1.766
H -6.3 -31.8 -216.6 1.213 -0.733 -3.152
H 15.7 -207.1 -60.7 1.614 -3.334 -2.000
H 180.4 -49.2 -49.3 -2.345 1.585 -0.340

C=C[C@@H](N/C=C\c1ccc(OC)cc1)B(O)O:

Energy above the relaxed shape: 1729 zJ

33
positions, forces
C -231.3 195.7 439.8 4.319 -2.366 -8.535
C -210.3 140.6 304.7 -9.312 -1.060 5.221
C -111.3 171.8 200.6 1.225 2.489 2.964
N -88.0 52.4 128.2 5.365 -3.671 -1.315
C 7.0 -46.7 189.6 -4.048 2.430 -10.979
C 70.2 -147.4 130.2 3.407 -1.580 3.949
C 121.2 -165.4 -18.0 -29.636 10.289 16.626
C 229.2 -202.7 -23.6 28.468 -10.168 -15.576
C 265.6 -211.5 -184.4 10.715 -6.145 15.068
C 187.6 -178.5 -278.1 -1.867 0.143 -5.434
O 230.2 -198.3 -404.2 5.690 -4.069 1.665
C 160.5 -182.0 -514.9 -12.634 7.258 2.658
C 65.2 -139.8 -241.9 -5.751 3.615 6.484
C 23.3 -123.0 -97.2 -1.014 0.110 -14.887
B -160.8 289.1 97.5 1.810 -1.091 8.397
O -218.5 393.1 162.6 2.049 2.817 -6.678
O -97.5 300.1 -14.9 -0.015 1.008 -4.691
H -143.6 264.8 463.2 -2.620 -1.570 1.042
H -308.2 149.0 501.8 0.640 1.246 -0.028
H -315.2 63.0 255.2 5.437 3.540 2.720
H -21.3 222.0 276.7 -2.433 -1.819 -4.066
H -47.8 69.9 37.1 -0.502 0.853 -0.334
H -10.8 -39.1 282.9 -0.739 -0.209 10.754
H 118.1 -204.2 222.7 -0.751 0.735 -4.022
H 297.0 -249.5 40.7 1.037 -0.157 1.520
H 358.0 -275.2 -191.8 -1.226 1.899 -1.138
H 38.3 -223.4 -505.6 5.414 0.402 -0.799
H 203.6 -206.6 -607.9 1.319 -0.379 -0.833
H 128.2 -64.0 -494.2 0.960 -3.301 -3.625
H 12.4 -107.8 -324.3 -3.628 1.117 -1.884
H -79.4 -88.6 -83.3 1.144 -0.550 1.038
H -273.1 367.9 228.9 -3.728 -1.855 5.402
H -137.3 376.9 -57.9 0.905 0.032 -0.685